Electron affinities of radicals (computed, isolated molecules, 298.15 K, ±0.5 kcal/mol)

| radical | anion | electron affinity (kcal/mol) |
| --- | --- | --- |
| CSC1C[C](C#N)CO1 | CSC1C[C-](C#N)CO1 | 39.6 |
| CS(=O)(=O)[C]1CCOC1 | CS(=O)(=O)[C-]1CCOC1 | 48.2 |
| COOC1CC([O])CO1 | COOC1CC([O-])CO1 | 54.2 |
| [CH2]S(=O)(=O)C1CCOC1 | [CH2-]S(=O)(=O)C1CCOC1 | 55.0 |